Heats of reaction, calculated (isolated molecules, 298.15 K, ±0.8 kcal/mol)

{"reaction": "COCC(=O)Nc1cccc(C)c1 + chlorine, ClCl → COCC(=O)Nc1cccc(C)c1Cl + hydrogen chloride, Cl", "type": "chlorination of the aromatic ring", "heat_of_reaction_kcal_per_mol": -30.5, "gibbs_energy_of_reaction_kcal_per_mol": -29.2, "log10_k": 21.4}
{"reaction": "COCC(=O)Nc1cccc(C)c1 + chlorine, ClCl → COC(Cl)C(=O)Nc1cccc(C)c1 + hydrogen chloride, Cl", "type": "chlorination of a saturated carbon", "heat_of_reaction_kcal_per_mol": -30.0, "gibbs_energy_of_reaction_kcal_per_mol": -29.0, "log10_k": 21.2}
{"reaction": "COCC(=O)Nc1cccc(C)c1 + chlorine, ClCl → Cc1cccc(NC(=O)COCCl)c1 + hydrogen chloride, Cl", "type": "chlorination of a saturated carbon", "heat_of_reaction_kcal_per_mol": -30.8, "gibbs_energy_of_reaction_kcal_per_mol": -29.8, "log10_k": 21.8}
{"reaction": "COCC(=O)Nc1cccc(C)c1 + water, O → COCC(=O)O + Cc1cccc(N)c1", "type": "hydrolysis of the C(=O)-N bond", "heat_of_reaction_kcal_per_mol": 6.1, "gibbs_energy_of_reaction_kcal_per_mol": 4.4, "log10_k": -3.2}
{"reaction": "COCC(=O)Nc1cccc(C)c1 + methane, C → CC(=O)Nc1cccc(C)c1 + dimethyl ether, COC", "type": "exchange of groups with methane", "heat_of_reaction_kcal_per_mol": 6.3, "gibbs_energy_of_reaction_kcal_per_mol": 4.0, "log10_k": -3.0}
{"reaction": "COCC(=O)Nc1cccc(C)c1 + nitric acid, O[N+](=O)[O-] → COCC(=O)Nc1cc(C)ccc1[N+](=O)[O-] + water, O", "type": "nitration of the aromatic ring with nitric acid", "heat_of_reaction_kcal_per_mol": -30.1, "gibbs_energy_of_reaction_kcal_per_mol": -28.3, "log10_k": 20.8}
{"reaction": "COCC(=O)Nc1cccc(C)c1 + chlorine, ClCl → COCC(=O)Nc1cc(C)cc(Cl)c1 + hydrogen chloride, Cl", "type": "chlorination of the aromatic ring", "heat_of_reaction_kcal_per_mol": -29.6, "gibbs_energy_of_reaction_kcal_per_mol": -29.0, "log10_k": 21.3}
{"reaction": "COCC(=O)Nc1cccc(C)c1 + nitric acid, O[N+](=O)[O-] → COCC(=O)Nc1cc(C)cc([N+](=O)[O-])c1 + water, O", "type": "nitration of the aromatic ring with nitric acid", "heat_of_reaction_kcal_per_mol": -31.1, "gibbs_energy_of_reaction_kcal_per_mol": -29.6, "log10_k": 21.7}